## Calculated tautomeric equilibria (gas phase, 298.15 K, machine-learned potential, ±0.02 eV)

tautomer A: tautomer B | ΔH (A to B) (eV) | ΔG (A to B) (eV)
- C#CC1CCC(N=C(C)O)CC1: C#CC1CCC(NC(C)=O)CC1 | -0.554 | -0.563
- C#CC1CCC(NC(=C)O)CC1: C#CC1CCC(NC(C)=O)CC1 | -1.082 | -1.122
- C#CC1CCC(=[N+]([O-])O)CC1: C#CC1CCC([N+](=O)[O-])CC1 | -0.529 | -0.528
- C#CCC1CCC(NC(=C)O)CC1: C#CCC1CCC(NC(C)=O)CC1 | -1.082 | -1.121
- C#CCC1CCC(N=C(C)O)CC1: C#CCC1CCC(NC(C)=O)CC1 | -0.611 | -0.637